Relaxed molecules: computed positions (Å); atoms in the order of the SMILES, hydrogens last

atom x y z
C1 2.535 3.073 -3.526
C2 1.933 2.901 -2.343
C3 1.370 1.624 -1.962
C4 0.728 1.368 -0.817
C5 0.169 0.034 -0.496
O6 0.176 -0.887 -1.263
O7 -0.308 0.016 0.762
C8 -0.874 -1.168 1.243
C9 -0.143 -2.344 1.287
C10 -0.736 -3.470 1.848
C11 -2.030 -3.409 2.354
C12 -2.740 -2.214 2.302
C13 -2.161 -1.080 1.742
N14 0.530 2.431 0.172
O15 -0.593 2.900 0.253
O16 1.502 2.780 0.825
H17 2.625 2.256 -4.230
H18 2.947 4.029 -3.812
H19 1.855 3.724 -1.645
H20 1.451 0.792 -2.651
H21 0.859 -2.378 0.889
H22 -0.181 -4.396 1.888
H23 -2.481 -4.287 2.789
H24 -3.744 -2.162 2.696
H25 -2.687 -0.138 1.693

SMILES: C=C/C=C(/C(=O)Oc1ccccc1)[N+](=O)[O-]


atom x y z
C1 -1.677 -0.990 -2.167
S2 -0.032 -0.619 -1.537
C3 -0.483 0.353 -0.070
C4 -1.120 -0.595 0.934
O5 -2.236 -1.047 0.915
N6 -0.155 -0.890 1.883
C7 1.007 -0.154 1.757
O8 2.002 -0.290 2.421
C9 0.758 0.878 0.666
C10 2.006 1.177 -0.130
F11 1.777 2.294 -0.914
H12 -2.210 -0.068 -2.390
H13 -2.243 -1.587 -1.459
H14 -1.525 -1.548 -3.087
H15 -1.179 1.136 -0.362
H16 -0.282 -1.594 2.591
H17 0.479 1.798 1.187
H18 2.284 0.355 -0.787
H19 2.829 1.392 0.548

SMILES: CS[C@H]1C(=O)NC(=O)[C@H]1CF


atom x y z
C1 -3.112 0.071 -1.569
C2 -1.887 -0.029 -0.698
O3 -1.980 -0.214 0.509
C4 -0.598 0.093 -1.366
C5 0.566 -0.177 -0.738
O6 1.692 -0.109 -1.494
P7 0.682 -0.744 1.016
C8 2.523 -0.855 1.159
C9 0.467 0.847 1.911
H10 -3.110 1.017 -2.110
H11 -3.106 -0.727 -2.313
H12 -4.004 -0.006 -0.957
H13 -0.570 0.355 -2.416
H14 2.459 -0.278 -0.942
H15 2.915 -1.687 0.573
H16 2.738 -1.081 2.203
H17 3.059 0.066 0.912
H18 0.777 0.688 2.943
H19 1.070 1.645 1.478
H20 -0.583 1.123 1.898

SMILES: CC(=O)/C=C(/O)P(C)C


atom x y z
S1 -0.244 -2.823 0.009
C2 0.842 -1.454 -0.086
C3 2.109 -1.501 -0.511
C4 2.820 -0.200 -0.260
C5 1.661 0.775 -0.008
C6 0.499 -0.098 0.508
C7 -0.869 0.406 0.178
C8 -1.903 0.644 1.042
C9 -3.088 1.090 0.393
C10 -2.934 1.174 -0.960
S11 -1.355 0.718 -1.448
H12 -1.376 -2.114 -0.101
H13 2.584 -2.379 -0.926
H14 3.449 0.108 -1.095
H15 3.468 -0.284 0.617
H16 1.907 1.577 0.684
H17 1.363 1.230 -0.953
H18 0.540 -0.187 1.599
H19 -1.811 0.501 2.109
H20 -4.006 1.334 0.904
H21 -3.658 1.482 -1.695

SMILES: SC1=CCC[C@H]1c1cccs1


atom x y z
C1 -0.752 1.395 -4.769
S2 -1.335 2.282 -3.316
O3 -0.188 3.058 -2.799
C4 -1.513 0.851 -2.287
C5 -0.776 0.750 -1.173
C6 -0.876 -0.346 -0.237
C7 -0.108 -0.430 0.867
C8 -0.197 -1.525 1.807
C9 0.550 -1.643 2.907
O10 1.492 -0.674 3.205
C11 2.166 -0.848 4.359
F12 3.009 0.154 4.492
F13 1.353 -0.869 5.416
F14 2.851 -1.992 4.373
H15 -0.577 2.139 -5.544
H16 -1.515 0.689 -5.093
H17 0.173 0.886 -4.507
H18 -2.275 0.139 -2.577
H19 -0.059 1.539 -0.973
H20 -1.601 -1.127 -0.445
H21 0.614 0.350 1.071
H22 -0.913 -2.313 1.622
H23 0.479 -2.464 3.602

SMILES: C[S@](=O)/C=C/C=C/C=C\OC(F)(F)F


atom x y z
C1 -2.241 0.121 -3.217
C2 -0.855 0.247 -3.767
O3 -0.608 0.662 -4.876
N4 0.221 -0.132 -2.955
C5 0.226 -0.654 -1.677
O6 -0.778 -0.872 -1.034
C7 1.614 -0.971 -1.158
C8 1.596 -1.144 0.346
C9 1.225 0.145 1.052
O10 1.269 1.211 0.471
C11 0.764 0.004 2.474
C12 0.464 1.339 3.178
C13 -1.015 1.201 2.754
C14 -0.770 -0.300 2.486
H15 -2.931 0.458 -3.984
H16 -2.447 -0.908 -2.930
H17 -2.344 0.720 -2.314
H18 1.113 0.026 -3.399
H19 2.297 -0.172 -1.444
H20 1.951 -1.887 -1.648
H21 0.892 -1.922 0.641
H22 2.581 -1.447 0.708
H23 1.393 -0.722 2.990
H24 0.590 1.249 4.255
H25 1.008 2.205 2.811
H26 -1.774 1.453 3.490
H27 -1.211 1.742 1.831
H28 -1.191 -0.728 1.577
H29 -1.033 -0.922 3.339

SMILES: CC(=O)NC(=O)CCC(=O)C1CCC1